Computed bond strengths (isolated molecules, 298.15 K, from a machine-learned potential, ±0.02 eV):

COC(=O)c1cccc(C(C)(C)C)c1

| bond | radicals formed | bond dissociation enthalpy (eV) |
| --- | --- | --- |
| C-O | [CH3] + CC(C)(C)c1cccc(C([O])=O)c1 | 3.784 |
| C-O | C[O] + CC(C)(C)c1cccc([C]=O)c1 | 4.357 |
| C-C | CO[C]=O + CC(C)(C)c1c[c]ccc1 | 4.678 |
| C-C | COC(=O)c1c[c]ccc1 + C[C](C)C | 4.289 |
| C-C | COC(=O)c1cccc([C](C)C)c1 + [CH3] | 3.298 |
| C-H | [CH2]OC(=O)c1cccc(C(C)(C)C)c1 + [H] | 4.296 |
| C-H | COC(=O)c1[c]ccc(C(C)(C)C)c1 + [H] | 4.942 |
| C-H | COC(=O)c1c[c]cc(C(C)(C)C)c1 + [H] | 4.882 |
| C-H | COC(=O)c1cc[c]c(C(C)(C)C)c1 + [H] | 4.833 |
| C-H | [CH2]C(C)(C)c1cccc(C(=O)OC)c1 + [H] | 4.442 |
| C-H | COC(=O)c1[c]c(C(C)(C)C)ccc1 + [H] | 4.872 |

COC(=O)c1cccc(OC(C)=O)c1

| bond | radicals formed | bond dissociation enthalpy (eV) |
| --- | --- | --- |
| C-O | [CH3] + CC(=O)Oc1cccc(C([O])=O)c1 | 3.813 |
| C-O | C[O] + CC(=O)Oc1cccc([C]=O)c1 | 4.372 |
| C-C | CO[C]=O + CC(=O)Oc1c[c]ccc1 | 4.675 |
| C-O | COC(=O)c1c[c]ccc1 + CC([O])=O | 4.336 |
| C-O | COC(=O)c1cccc([O])c1 + C[C]=O | 3.342 |
| C-C | COC(=O)c1cccc(O[C]=O)c1 + [CH3] | 4.089 |
| C-H | [CH2]OC(=O)c1cccc(OC(C)=O)c1 + [H] | 4.306 |
| C-H | COC(=O)c1[c]ccc(OC(C)=O)c1 + [H] | 4.960 |
| C-H | COC(=O)c1c[c]cc(OC(C)=O)c1 + [H] | 4.909 |
| C-H | COC(=O)c1cc[c]c(OC(C)=O)c1 + [H] | 4.934 |
| C-H | [CH2]C(=O)Oc1cccc(C(=O)OC)c1 + [H] | 4.275 |
| C-H | COC(=O)c1[c]c(OC(C)=O)ccc1 + [H] | 4.983 |

COC(=O)c1cccc(S(C)(=O)=O)c1

| bond | radicals formed | bond dissociation enthalpy (eV) |
| --- | --- | --- |
| C-O | [CH3] + CS(=O)(=O)c1cccc(C([O])=O)c1 | 3.859 |
| C-O | C[O] + CS(=O)(=O)c1cccc([C]=O)c1 | 4.404 |
| C-C | CO[C]=O + CS(=O)(=O)c1c[c]ccc1 | 4.666 |
| C-S | COC(=O)c1c[c]ccc1 + C[S](=O)=O | 3.580 |
| C-S | COC(=O)c1cccc([S](=O)=O)c1 + [CH3] | 3.121 |
| C-H | [CH2]OC(=O)c1cccc(S(C)(=O)=O)c1 + [H] | 4.315 |
| C-H | COC(=O)c1[c]ccc(S(C)(=O)=O)c1 + [H] | 4.961 |
| C-H | COC(=O)c1c[c]cc(S(C)(=O)=O)c1 + [H] | 4.923 |
| C-H | COC(=O)c1cc[c]c(S(C)(=O)=O)c1 + [H] | 4.970 |
| C-H | [CH2]S(=O)(=O)c1cccc(C(=O)OC)c1 + [H] | 4.525 |
| C-H | COC(=O)c1[c]c(S(C)(=O)=O)ccc1 + [H] | 5.000 |

COc1cccc(Br)c1

| bond | radicals formed | bond dissociation enthalpy (eV) |
| --- | --- | --- |
| C-O | [CH3] + [O]c1cccc(Br)c1 | 2.871 |
| C-O | C[O] + Brc1c[c]ccc1 | 4.423 |
| C-Br | COc1c[c]ccc1 + [Br] | 3.556 |
| C-H | [CH2]Oc1cccc(Br)c1 + [H] | 4.250 |
| C-H | COc1[c]ccc(Br)c1 + [H] | 4.917 |
| C-H | COc1c[c]cc(Br)c1 + [H] | 4.888 |
| C-H | COc1cc[c]c(Br)c1 + [H] | 4.988 |
| C-H | COc1[c]c(Br)ccc1 + [H] | 4.938 |

COc1cccc(C(=O)O)c1

| bond | radicals formed | bond dissociation enthalpy (eV) |
| --- | --- | --- |
| C-O | [CH3] + [O]c1cccc(C(=O)O)c1 | 2.903 |
| C-O | C[O] + O=C(O)c1c[c]ccc1 | 4.448 |
| C-C | COc1c[c]ccc1 + O=[C]O | 4.642 |
| C-O | COc1cccc([C]=O)c1 + [OH] | 4.748 |
| C-H | [CH2]Oc1cccc(C(=O)O)c1 + [H] | 4.258 |
| C-H | COc1[c]ccc(C(=O)O)c1 + [H] | 4.916 |
| C-H | COc1c[c]cc(C(=O)O)c1 + [H] | 4.900 |
| C-H | COc1cc[c]c(C(=O)O)c1 + [H] | 4.978 |
| O-H | COc1cccc(C([O])=O)c1 + [H] | 4.748 |
| C-H | COc1[c]c(C(=O)O)ccc1 + [H] | 4.946 |

COc1cccc(C=O)c1

| bond | radicals formed | bond dissociation enthalpy (eV) |
| --- | --- | --- |
| C-O | [CH3] + [O]c1cccc(C=O)c1 | 2.910 |
| C-O | C[O] + O=Cc1c[c]ccc1 | 4.457 |
| C-C | COc1c[c]ccc1 + [CH]=O | 4.320 |
| C-H | [CH2]Oc1cccc(C=O)c1 + [H] | 4.265 |
| C-H | COc1[c]ccc(C=O)c1 + [H] | 4.926 |
| C-H | COc1c[c]cc(C=O)c1 + [H] | 4.900 |
| C-H | COc1cc[c]c(C=O)c1 + [H] | 4.961 |
| C-H | COc1cccc([C]=O)c1 + [H] | 3.957 |
| C-H | COc1[c]c(C=O)ccc1 + [H] | 4.959 |

COc1cccc(NC(C)=O)c1

| bond | radicals formed | bond dissociation enthalpy (eV) |
| --- | --- | --- |
| C-O | [CH3] + CC(=O)Nc1cccc([O])c1 | 2.853 |
| C-O | C[O] + CC(=O)Nc1c[c]ccc1 | 4.448 |
| C-N | COc1c[c]ccc1 + CC([NH])=O | 4.780 |
| C-N | COc1cccc([NH])c1 + C[C]=O | 3.599 |
| C-C | COc1cccc(N[C]=O)c1 + [CH3] | 3.811 |
| C-H | [CH2]Oc1cccc(NC(C)=O)c1 + [H] | 4.251 |
| C-H | COc1[c]ccc(NC(C)=O)c1 + [H] | 4.950 |
| C-H | COc1c[c]cc(NC(C)=O)c1 + [H] | 4.891 |
| C-H | COc1cc[c]c(NC(C)=O)c1 + [H] | 4.946 |
| N-H | COc1cccc([N]C(C)=O)c1 + [H] | 4.158 |
| C-H | [CH2]C(=O)Nc1cccc(OC)c1 + [H] | 4.243 |
| C-H | COc1[c]c(NC(C)=O)ccc1 + [H] | 4.885 |

CS(=O)(=O)c1cccc(-c2ccccc2)c1

| bond | radicals formed | bond dissociation enthalpy (eV) |
| --- | --- | --- |
| C-S | [CH3] + O=[S](=O)c1cccc(-c2ccccc2)c1 | 3.114 |
| C-S | C[S](=O)=O + [c]1cccc(-c2ccccc2)c1 | 3.608 |
| C-C | CS(=O)(=O)c1c[c]ccc1 + [c]1ccccc1 | 5.148 |
| C-H | [CH2]S(=O)(=O)c1cccc(-c2ccccc2)c1 + [H] | 4.522 |
| C-H | CS(=O)(=O)c1[c]ccc(-c2ccccc2)c1 + [H] | 4.979 |
| C-H | CS(=O)(=O)c1c[c]cc(-c2ccccc2)c1 + [H] | 4.904 |
| C-H | CS(=O)(=O)c1cc[c]c(-c2ccccc2)c1 + [H] | 4.892 |
| C-H | CS(=O)(=O)c1cccc(-c2[c]cccc2)c1 + [H] | 4.876 |
| C-H | CS(=O)(=O)c1cccc(-c2c[c]ccc2)c1 + [H] | 4.890 |
| C-H | CS(=O)(=O)c1cccc(-c2cc[c]cc2)c1 + [H] | 4.904 |
| C-H | CS(=O)(=O)c1[c]c(-c2ccccc2)ccc1 + [H] | 4.949 |